## Tautomers (calculated, gas phase, 298.15 K, machine-learned potential, ±1.5 kJ/mol)

tautomer A,tautomer B,ΔH (A to B) (kJ/mol),ΔG (A to B) (kJ/mol)
C=COC(=O)CS(C)=O,C=COC(O)=CS(C)=O,58.0,60.0
O=CCNCBr,OC=CNCBr,28.1,25.8
O=C(O)CC1CSCS1,OC(O)=CC1CSCS1,96.9,99.6
CC(=N)CCC#N,CC(N)=CCC#N,12.9,13.9
CC(=N)CCC#N,C=C(N)CCC#N,21.7,23.0
Sc1ccncc1S,S=C1C=CNCC1=S,116.8,116.9
Sc1ccncc1S,S=C1C=CN=CC1S,113.2,112.6
Sc1ccncc1S,S=c1cc[nH]cc1S,10.3,13.5
Sc1ccncc1S,S=C1C=NC=CC1S,125.8,125.3
O=NCCOC(F)(F)F,ON=CCOC(F)(F)F,-61.3,-60.9
CSCC(=O)F,CSC=C(O)F,95.4,94.6